Conformers, calculated (isolated molecules, atoms numbered as in the SMILES, hydrogens last, ±0.4 kJ/mol):

**COCNC(=O)CC1CC1**

conformer	shape	energy above the lowest (kJ/mol)
1	C1-O2-C3-N4 -70°; O2-C3-N4-C5 98°; C3-N4-C5-O6 8°; N4-C5-C7-C8 82°; C5-C7-C8-C9 144°	0.00
2	C1-O2-C3-N4 70°; O2-C3-N4-C5 -103°; C3-N4-C5-O6 -1°; N4-C5-C7-C8 79°; C5-C7-C8-C9 -90°	2.04
3	C1-O2-C3-N4 -76°; O2-C3-N4-C5 98°; C3-N4-C5-O6 2°; N4-C5-C7-C8 98°; C5-C7-C8-C9 -36°	2.24
4	C1-O2-C3-N4 65°; O2-C3-N4-C5 71°; C3-N4-C5-O6 -171°; N4-C5-C7-C8 -173°; C5-C7-C8-C9 88°	9.22
5	C1-O2-C3-N4 -66°; O2-C3-N4-C5 -67°; C3-N4-C5-O6 166°; N4-C5-C7-C8 -174°; C5-C7-C8-C9 159°	10.26

**COCNC(=O)CCO**

conformer	shape	energy above the lowest (kJ/mol)
1	C1-O2-C3-N4 -71°; O2-C3-N4-C5 102°; C3-N4-C5-O6 1°; N4-C5-C7-C8 166°; C5-C7-C8-O9 64°; hydrogen bond O9-H···O6 2.05 Å	0.00
2	C1-O2-C3-N4 66°; O2-C3-N4-C5 69°; C3-N4-C5-O6 -171°; N4-C5-C7-C8 175°; C5-C7-C8-O9 63°; hydrogen bond O9-H···O6 2.09 Å	8.54
3	C1-O2-C3-N4 70°; O2-C3-N4-C5 -101°; C3-N4-C5-O6 -3°; N4-C5-C7-C8 -39°; C5-C7-C8-O9 68°; hydrogen bond N4-H···O9 2.03 Å	8.65
4	C1-O2-C3-N4 -179°; O2-C3-N4-C5 170°; C3-N4-C5-O6 4°; N4-C5-C7-C8 -160°; C5-C7-C8-O9 -65°; hydrogen bond O9-H···O6 2.02 Å	13.92
5	C1-O2-C3-N4 -179°; O2-C3-N4-C5 -82°; C3-N4-C5-O6 160°; N4-C5-C7-C8 96°; C5-C7-C8-O9 -80°; hydrogen bond O9-H···O2 1.93 Å	16.28